Enthalpies of isomers (calculated, isolated molecules, 298.15 K):

C13H15NO2 (±0.3 kcal/mol)

isomer: ΔH relative to the lowest isomer listed (kcal/mol)
- Cc1ccc([C@H]2CC[C@@H](C(N)=O)C2=O)cc1: 0.0
- Cc1ccc([C@H]2CC[C@H](C(N)=O)C2=O)cc1: 0.1

C9H11FS (±0.2 kcal/mol)

- C#C[C@]12CCSC[C@@]1(F)CC2: 0.0
- C#C[C@]12CCSC[C@]1(F)CC2: 6.2

C7H9NO4 (±0.5 kcal/mol)

- O=C[C@H]1C[C@H]([N+](=O)[O-])CCC1=O: 81.3
- NC(=O)[C@H](C=O)/C=C/CC(=O)O: 8.7
- O=C1NC(=O)[C@H](CO)[C@H]1[C@H]1CO1: 25.2
- COC(=O)[C@H]1CC(=O)N(C=O)C1: 0.0

C8H10F4N2O3 (±0.3 kcal/mol)

- NC(=O)[C@H]1C[C@@](CC(F)(F)F)(C(=O)CF)NO1: 0.0
- NC(=O)[C@H]1C[C@](CC(F)(F)F)(C(=O)CF)NO1: 0.1

C8H14F2Si (±0.5 kcal/mol)

- C=C(/C=C/C(F)F)[Si](C)(C)C: 1.6
- C[Si](C)(C)/C=C/C=C/C(F)F: 0.0

C21H31NS (±0.3 kcal/mol)

- c1cc(CC[C@H]2CCCS2)cc(C[C@]23CCCC[C@@H]2CCN3)c1: 4.4
- c1cc(CC[C@H]2CCCS2)cc(C[C@@]23CCCC[C@@H]2CCN3)c1: 0.0
- c1cc(CC[C@H]2CCCS2)cc(C[C@@]23CCCC[C@H]2CCN3)c1: 4.2
- c1cc(CC[C@H]2CCCS2)cc(C[C@]23CCCC[C@H]2CCN3)c1: 2.5

C12H11F2NO3 (±0.8 kcal/mol)

- C=C(CO/C=C\c1ccc([N+](=O)[O-])cc1)C(F)F: 108.0
- COc1ccc([C@H]2C(=O)NC(=O)[C@@H]2C(F)F)cc1: 0.0
- C=C(CO/C=C/C(F)F)c1ccc([N+](=O)[O-])cc1: 108.8

C11H15PS (±0.6 kcal/mol)

- CP(C)/C(=C/c1cccs1)C1CC1: 24.8
- CP(C)[C@H]1CCC=C1c1cccs1: 0.0